## Enthalpies of homolysis, computed (isolated molecules, 298.15 K, from a machine-learned potential, ±2 kJ/mol)

### C=CCBr

| bond | radicals formed | enthalpy of homolysis (kJ/mol) |
| --- | --- | --- |
| C-Br | [CH2]C=C (allyl radical) + [Br] (bromine atom) | 234.9 |
| C-H | C=C[CH]Br + [H] (hydrogen atom) | 357.6 |
| C-C | [CH]=C (vinyl radical) + [CH2]Br | 419.7 |
| C-H | C=[C]CBr + [H] (hydrogen atom) | 446.2 |
| C-H | [CH]=CCBr + [H] (hydrogen atom) | 467.4 |

### CC(C)c1cnn[nH]1

| bond | radicals formed | enthalpy of homolysis (kJ/mol) |
| --- | --- | --- |
| C-C | [CH3] (methyl radical) + C[CH]c1cnn[nH]1 | 322.5 |
| C-H | C[C](C)c1cnn[nH]1 + [H] (hydrogen atom) | 359.5 |
| C-H | [CH2]C(C)c1cnn[nH]1 + [H] (hydrogen atom) | 425.5 |
| N-H | CC(C)C1=CN=N[N]1 + [H] (hydrogen atom) | 435.6 |
| C-C | C[CH]C (isopropyl radical) + [c]1cnn[nH]1 | 462.1 |
| C-H | CC(C)c1[c]nn[nH]1 + [H] (hydrogen atom) | 500.4 |

### COC(=O)c1cc(O)cc(OC)n1

| bond | radicals formed | enthalpy of homolysis (kJ/mol) |
| --- | --- | --- |
| C-O | COC(=O)c1cc(O)cc([O])n1 + [CH3] (methyl radical) | 318.0 |
| C-O | [CH3] (methyl radical) + COc1cc(O)cc(C([O])=O)n1 | 366.0 |
| O-H | COC(=O)c1cc([O])cc(OC)n1 + [H] (hydrogen atom) | 404.1 |
| C-H | [CH2]Oc1cc(O)cc(C(=O)OC)n1 + [H] (hydrogen atom) | 412.7 |
| C-H | [CH2]OC(=O)c1cc(O)cc(OC)n1 + [H] (hydrogen atom) | 414.6 |
| C-O | C[O] (methoxy radical) + COc1cc(O)cc([C]=O)n1 | 421.7 |
| C-C | CO[C]=O + COc1cc(O)c[c]n1 | 424.4 |
| C-O | COC(=O)c1cc(O)c[c]n1 + C[O] (methoxy radical) | 440.7 |
| C-O | COC(=O)c1c[c]cc(OC)n1 + [OH] (hydroxyl radical) | 474.1 |
| C-H | COC(=O)c1cc(O)[c]c(OC)n1 + [H] (hydrogen atom) | 485.1 |
| C-H | COC(=O)c1[c]c(O)cc(OC)n1 + [H] (hydrogen atom) | 487.7 |

### CSc1cccc(OCN)c1

| bond | radicals formed | enthalpy of homolysis (kJ/mol) |
| --- | --- | --- |
| C-O | CSc1cccc([O])c1 + [CH2]N | 269.5 |
| C-S | [CH3] (methyl radical) + NCOc1cccc([S])c1 | 280.5 |
| C-S | C[S] + NCOc1c[c]ccc1 | 361.2 |
| C-N | [CH2]Oc1cccc(SC)c1 + [NH2] (amino radical) | 373.9 |
| C-H | [CH2]Sc1cccc(OCN)c1 + [H] (hydrogen atom) | 393.4 |
| C-H | CSc1cccc(O[CH]N)c1 + [H] (hydrogen atom) | 399.6 |
| C-O | CSc1c[c]ccc1 + NC[O] | 423.9 |
| N-H | CSc1cccc(OC[NH])c1 + [H] (hydrogen atom) | 429.9 |
| C-H | CSc1[c]c(OCN)ccc1 + [H] (hydrogen atom) | 465.8 |
| C-H | CSc1c[c]cc(OCN)c1 + [H] (hydrogen atom) | 470.1 |
| C-H | CSc1cc[c]c(OCN)c1 + [H] (hydrogen atom) | 473.0 |
| C-H | CSc1[c]ccc(OCN)c1 + [H] (hydrogen atom) | 473.8 |

### CC(=O)NC1CCCC(C2CC2)N1

| bond | radicals formed | enthalpy of homolysis (kJ/mol) |
| --- | --- | --- |
| C-C | [CH3] (methyl radical) + O=[C]NC1CCCC(C2CC2)N1 | 367.9 |
| C-H | CC(=O)N[C]1CCCC(C2CC2)N1 + [H] (hydrogen atom) | 377.2 |
| C-H | CC(=O)NC1CCC[C](C2CC2)N1 + [H] (hydrogen atom) | 378.8 |
| C-N | CC([NH])=O + [CH]1CCCC(C2CC2)N1 | 384.6 |
| C-C | CC(=O)NC1CCC[CH]N1 + [CH]1CC1 | 392.1 |
| N-H | CC(=O)NC1CCCC(C2CC2)[N]1 + [H] (hydrogen atom) | 397.1 |
| C-N | C[C]=O (acetyl radical) + [NH]C1CCCC(C2CC2)N1 | 405.9 |
| C-H | [CH2]C(=O)NC1CCCC(C2CC2)N1 + [H] (hydrogen atom) | 411.6 |
| C-H | CC(=O)NC1C[CH]CC(C2CC2)N1 + [H] (hydrogen atom) | 415.1 |
| C-H | CC(=O)NC1CC[CH]C(C2CC2)N1 + [H] (hydrogen atom) | 422.1 |
| C-H | CC(=O)NC1[CH]CCC(C2CC2)N1 + [H] (hydrogen atom) | 423.6 |
| C-H | CC(=O)NC1CCCC([C]2CC2)N1 + [H] (hydrogen atom) | 449.4 |
| N-H | CC(=O)[N]C1CCCC(C2CC2)N1 + [H] (hydrogen atom) | 452.0 |
| C-H | CC(=O)NC1CCCC(C2[CH]C2)N1 + [H] (hydrogen atom) | 456.2 |

### CCCOc1cccc(C(F)(F)F)c1

| bond | radicals formed | enthalpy of homolysis (kJ/mol) |
| --- | --- | --- |
| C-O | [CH2]CC + [O]c1cccc(C(F)(F)F)c1 | 291.8 |
| C-C | [CH2]C (ethyl radical) + [CH2]Oc1cccc(C(F)(F)F)c1 | 370.3 |
| C-C | [CH3] (methyl radical) + [CH2]COc1cccc(C(F)(F)F)c1 | 380.4 |
| C-H | CC[CH]Oc1cccc(C(F)(F)F)c1 + [H] (hydrogen atom) | 405.7 |
| C-H | C[CH]COc1cccc(C(F)(F)F)c1 + [H] (hydrogen atom) | 419.1 |
| C-H | [CH2]CCOc1cccc(C(F)(F)F)c1 + [H] (hydrogen atom) | 426.1 |
| C-O | CCC[O] + FC(F)(F)c1c[c]ccc1 | 430.7 |
| C-C | CCCOc1c[c]ccc1 + F[C](F)F | 462.7 |
| C-H | CCCOc1c[c]cc(C(F)(F)F)c1 + [H] (hydrogen atom) | 473.6 |
| C-H | CCCOc1[c]ccc(C(F)(F)F)c1 + [H] (hydrogen atom) | 473.9 |
| C-H | CCCOc1[c]c(C(F)(F)F)ccc1 + [H] (hydrogen atom) | 477.0 |
| C-H | CCCOc1cc[c]c(C(F)(F)F)c1 + [H] (hydrogen atom) | 481.7 |
| C-F | CCCOc1cccc([C](F)F)c1 + [F] (fluorine atom) | 499.5 |

### Clc1cccc(Cc2ccccc2)c1

| bond | radicals formed | enthalpy of homolysis (kJ/mol) |
| --- | --- | --- |
| C-H | Clc1cccc([CH]c2ccccc2)c1 + [H] (hydrogen atom) | 347.5 |
| C-C | [CH2]c1cccc(Cl)c1 + [c]1ccccc1 (phenyl radical) | 379.1 |
| C-C | Clc1c[c]ccc1 + [CH2]c1ccccc1 (benzyl radical) | 380.2 |
| C-Cl | [Cl] (chlorine atom) + [c]1cccc(Cc2ccccc2)c1 | 405.5 |
| C-H | Clc1cccc(Cc2c[c]ccc2)c1 + [H] (hydrogen atom) | 471.1 |
| C-H | Clc1cccc(Cc2[c]cccc2)c1 + [H] (hydrogen atom) | 471.3 |
| C-H | Clc1c[c]cc(Cc2ccccc2)c1 + [H] (hydrogen atom) | 471.4 |
| C-H | Clc1cccc(Cc2cc[c]cc2)c1 + [H] (hydrogen atom) | 472.7 |
| C-H | Clc1cc[c]c(Cc2ccccc2)c1 + [H] (hydrogen atom) | 474.3 |
| C-H | Clc1[c]c(Cc2ccccc2)ccc1 + [H] (hydrogen atom) | 478.3 |
| C-H | Clc1[c]ccc(Cc2ccccc2)c1 + [H] (hydrogen atom) | 479.9 |